Calculated positions (bohr) and forces (hartree/bohr, ±0.00018), one bond to hydrogen stretched or pressed. Atoms in the order of the SMILES, hydrogens last

molecule,bond,relaxed length (bohr),length (bohr),"force on H, away from its neighbour (hartree/bohr)",energy above the relaxed shape (hartree)
NC(=O)CCCc1ccc([N+](=O)[O-])cc1,C5–H20,2.061,2.682,-0.0847,0.0356

## NC(=O)CCCc1ccc([N+](=O)[O-])cc1

atom x y z Fx Fy Fz
N1 5.759 -0.958 -2.587 -0.0014 -0.0004 -0.0003
C2 3.652 -0.925 -4.062 0.0003 0.0016 -0.0005
O3 3.511 0.363 -5.961 -0.0002 -0.0002 0.0001
C4 1.509 -2.598 -3.156 -0.0046 -0.0044 0.0022
C5 -1.060 -1.680 -4.068 -0.0459 -0.0428 0.0210
C6 -1.758 0.953 -3.083 -0.0050 -0.0048 0.0028
C7 -1.712 1.100 -0.246 -0.0002 -0.0002 0.0005
C8 -3.649 0.010 1.182 -0.0001 0.0004 -0.0002
C9 -3.587 0.045 3.802 0.0000 -0.0001 0.0001
C10 -1.548 1.190 4.986 0.0001 0.0001 -0.0003
N11 -1.457 1.231 7.755 0.0004 0.0001 0.0002
O12 0.354 2.261 8.754 -0.0001 0.0000 -0.0001
O13 -3.194 0.228 8.901 -0.0002 0.0000 0.0000
C14 0.404 2.298 3.638 0.0000 0.0000 0.0006
C15 0.302 2.240 1.016 0.0001 0.0002 -0.0003
H16 5.920 -2.163 -1.137 0.0001 -0.0001 0.0003
H17 7.312 -0.082 -3.231 0.0003 0.0001 -0.0003
H18 1.555 -2.736 -1.099 0.0001 0.0001 -0.0001
H19 1.873 -4.492 -3.893 0.0000 0.0003 0.0001
H20 -2.921 -3.448 -3.292 0.0590 0.0555 -0.0249
H21 -1.064 -1.629 -6.125 -0.0043 -0.0041 0.0009
H22 -0.448 2.332 -3.872 0.0009 -0.0011 -0.0009
H23 -3.644 1.434 -3.764 0.0005 0.0001 -0.0002
H24 -5.229 -0.870 0.228 0.0001 -0.0001 -0.0001
H25 -5.070 -0.785 4.927 0.0001 0.0001 -0.0002
H26 1.946 3.179 4.638 -0.0001 -0.0001 -0.0002
H27 1.811 3.094 -0.069 0.0001 0.0000 0.0000